Computed isomers (gas phase, 298.15 K)

**C16H22ClN3OS (±0.9 kcal/mol)**

isomer: ΔH relative to the lowest isomer listed (kcal/mol)
- Nc1ccc(NCNC(=O)[C@@H]2C[C@H]3CCCC[C@@H]3S2)cc1Cl: 0.0
- O=C(Nc1ccc[nH]1)N[C@@]12[C@@H](CCC[C@@H]1Cl)C[C@H]1CCS[C@H]12: 6.4
- CN(C)[C@@H](C(=O)c1ccccn1)[C@@H]1NC[C@H]2C[C@@H](Cl)CS[C@@H]21: 43.5

**C7H13N5O2S (±0.2 kcal/mol)**

- CN(c1cnn[nH]1)[C@@H]1CC[C@H]1S(N)(=O)=O: 0.0
- CN(c1cnn[nH]1)[C@@H]1CC[C@@H]1S(N)(=O)=O: 1.9

**C15H21F3N2O2S (±0.3 kcal/mol)**

- O=C(N[C@@H]1CSC[C@H]1OC(F)(F)F)[C@@]12CCC[C@@]13CCC[C@H]3N2: 0.0
- O=C(N[C@@H]1CSC[C@@H]1OC(F)(F)F)[C@]12CCC[C@]13CCC[C@@H]3N2: 1.0
- O=C(N[C@@H]1CSC[C@H]1OC(F)(F)F)[C@@]12CCC[C@]13CCC[C@@H]3N2: 37.3

**C15H24FN3O2SSi (±0.3 kcal/mol)**

- CC[Si@@](C)(CC(=O)O)[C@]12Cc3[nH]nnc3C[C@@H]1SCC[C@@H](F)C2: 0.0
- CC[Si@@](C)(CC(=O)O)[C@@]12Cc3[nH]nnc3C[C@@H]1SCC[C@H](F)C2: 0.1
- CC[Si@@](C)(CC(=O)O)[C@@]12Cc3[nH]nnc3C[C@H]1SCC[C@H](F)C2: 1.0
- CC[Si@@](C)(CC(=O)O)[C@@]12Cc3[nH]nnc3C[C@@H]1SCC[C@@H](F)C2: 1.1

**C6H11NS (±0.18 kcal/mol)**

- C1C[C@@H]2C[C@@H]2SCN1: 0.0
- C1C[C@@H]2C[C@H]2SCN1: 8.2

**C11H14N2O (±0.6 kcal/mol)**

- NC(=O)c1ccc2c(c1)CCCCN2: 0.0
- CC(=O)Nc1cncc2c1CCCC2: 1.8
- C=Cc1ccc(C(N)=O)cc1CCN: 15.3
- C(=C\C1CCOCC1)/c1cccnn1: 60.8